Conformers, calculated (isolated molecules, atoms numbered as in the SMILES, hydrogens last, from a machine-learned potential, ±0.4 kJ/mol)

**OCC[C@@H]1C[C@@H]1/C=C\F**

conformer: shape | ΔE (kJ/mol)
1: H10-O1-C2-C3 52°; O1-C2-C3-C4 -72°; C2-C3-C4-C5 157°; C5-C6-C7-C8 147° | 0.0
2: H10-O1-C2-C3 -54°; O1-C2-C3-C4 64°; C2-C3-C4-C5 -88°; C5-C6-C7-C8 152° | 1.0
3: H10-O1-C2-C3 -174°; O1-C2-C3-C4 64°; C2-C3-C4-C5 152°; C5-C6-C7-C8 152° | 1.6
4: H10-O1-C2-C3 177°; O1-C2-C3-C4 -63°; C2-C3-C4-C5 -87°; C5-C6-C7-C8 149° | 3.2
5: H10-O1-C2-C3 -52°; O1-C2-C3-C4 64°; C2-C3-C4-C5 -88°; C5-C6-C7-C8 39° | 6.9

**OCC[C@@H]1C[C@@H]1/C=C/[SiH3]**

1: H10-O1-C2-C3 51°; O1-C2-C3-C4 -73°; C2-C3-C4-C5 157°; C5-C6-C7-C8 151° | 0.0
2: H10-O1-C2-C3 -176°; O1-C2-C3-C4 62°; C2-C3-C4-C5 150°; C5-C6-C7-C8 149° | 1.4
3: H10-O1-C2-C3 68°; O1-C2-C3-C4 61°; C2-C3-C4-C5 152°; C5-C6-C7-C8 150° | 3.1
4: H10-O1-C2-C3 -178°; O1-C2-C3-C4 62°; C2-C3-C4-C5 154°; C5-C6-C7-C8 5° | 4.9
5: H10-O1-C2-C3 177°; O1-C2-C3-C4 -62°; C2-C3-C4-C5 -82°; C5-C6-C7-C8 13° | 6.2

**OCC[C@@H]1C[C@@H]1/C=C\[SiH3]**

1: H10-O1-C2-C3 51°; O1-C2-C3-C4 -74°; C2-C3-C4-C5 156°; C5-C6-C7-C8 152° | 0.0
2: H10-O1-C2-C3 -65°; O1-C2-C3-C4 180°; C2-C3-C4-C5 149°; C5-C6-C7-C8 151° | 3.4
3: H10-O1-C2-C3 65°; O1-C2-C3-C4 177°; C2-C3-C4-C5 151°; C5-C6-C7-C8 155° | 3.4
4: H10-O1-C2-C3 -66°; O1-C2-C3-C4 -62°; C2-C3-C4-C5 -91°; C5-C6-C7-C8 149° | 4.5
5: H10-O1-C2-C3 -55°; O1-C2-C3-C4 64°; C2-C3-C4-C5 -88°; C5-C6-C7-C8 44° | 7.2

**OCC[C@@H]1C[C@H]1/C=C/[SiH3]**

1: H10-O1-C2-C3 60°; O1-C2-C3-C4 -62°; C2-C3-C4-C5 156°; C5-C6-C7-C8 -152° | 0.0
2: H10-O1-C2-C3 -66°; O1-C2-C3-C4 -61°; C2-C3-C4-C5 -86°; C5-C6-C7-C8 34° | 10.7
3: H10-O1-C2-C3 -180°; O1-C2-C3-C4 -180°; C2-C3-C4-C5 -83°; C5-C6-C7-C8 32° | 10.7
4: H10-O1-C2-C3 -63°; O1-C2-C3-C4 -179°; C2-C3-C4-C5 153°; C5-C6-C7-C8 34° | 10.7
5: H10-O1-C2-C3 -177°; O1-C2-C3-C4 67°; C2-C3-C4-C5 -85°; C5-C6-C7-C8 32° | 12.2

**OCC[C@@H]1C[C@H]1/C=C\[SiH3]**

1: H10-O1-C2-C3 62°; O1-C2-C3-C4 -64°; C2-C3-C4-C5 156°; C5-C6-C7-C8 -151° | 0.0
2: H10-O1-C2-C3 -175°; O1-C2-C3-C4 63°; C2-C3-C4-C5 151°; C5-C6-C7-C8 -149° | 2.6
3: H10-O1-C2-C3 -74°; O1-C2-C3-C4 58°; C2-C3-C4-C5 142°; C5-C6-C7-C8 -152° | 2.9
4: H10-O1-C2-C3 -56°; O1-C2-C3-C4 64°; C2-C3-C4-C5 -87°; C5-C6-C7-C8 114° | 9.1
5: H10-O1-C2-C3 -178°; O1-C2-C3-C4 63°; C2-C3-C4-C5 152°; C5-C6-C7-C8 -72° | 13.9

**OCC/C=C/[C@@H]1C[C@@H]1CCO**

1: H12-O1-C2-C3 58°; O1-C2-C3-C4 -65°; C2-C3-C4-C5 99°; C4-C5-C6-C7 -159°; C7-C8-C9-C10 -165°; hydrogen bond O1-H···O11 2.01 Å | 0.0
2: H12-O1-C2-C3 172°; O1-C2-C3-C4 63°; C2-C3-C4-C5 -107°; C4-C5-C6-C7 -5°; C7-C8-C9-C10 -158°; hydrogen bond O11-H···O1 1.99 Å | 3.1
3: H12-O1-C2-C3 -49°; O1-C2-C3-C4 63°; C2-C3-C4-C5 -106°; C4-C5-C6-C7 -148°; C7-C8-C9-C10 -150° | 9.3
4: H12-O1-C2-C3 -44°; O1-C2-C3-C4 63°; C2-C3-C4-C5 -105°; C4-C5-C6-C7 -12°; C7-C8-C9-C10 -153° | 12.7
5: H12-O1-C2-C3 -67°; O1-C2-C3-C4 -179°; C2-C3-C4-C5 3°; C4-C5-C6-C7 -153°; C7-C8-C9-C10 -154° | 14.6